Geometry and vibrations of N#CC/C=C(/C(F)F)C1CC1, C8H9F2N (computed, gas phase, Å, at the energy minimum)

Vibrational wavenumbers, cm⁻¹: 26, 42, 76, 95, 172, 180, 224, 288, 339, 348, 360, 371, 551, 580, 637, 695, 742, 810, 835, 872, 919, 949, 962, 975, 1056, 1067, 1088, 1098, 1118, 1132, 1155, 1206, 1210, 1230, 1272, 1323, 1354, 1376, 1419, 1450, 1476, 1477, 1519, 1726, 2298, 3067, 3101, 3134, 3144, 3158, 3162, 3165, 3234, 3259
Zero-point energy: 410 kJ/mol
Entropy at 298.15 K (vibrations below 60 cm^-1 counted as 60): 437.6 J/(mol K)
Rotational constants (GHz): 1.657, 0.675, 0.577

20
N#CC/C=C(/C(F)F)C1CC1 C8H9F2N
H -0.952 -0.361 1.683
H 1.517 -0.396 1.948
C -0.448 0.594 1.718
C -1.885 -0.282 -1.022
H -2.029 0.494 -0.276
H 1.506 1.351 2.462
C 0.441 0.959 0.558
N -3.011 -2.493 -0.178
H -2.392 0.032 -1.934
C 1.969 -0.183 -1.127
C 0.580 0.063 -0.620
C -0.424 -0.493 -1.303
C -2.526 -1.513 -0.552
F 2.599 1.005 -1.336
H 0.511 2.013 0.322
C 1.041 0.568 1.884
F 2.717 -0.860 -0.216
H -1.006 1.387 2.193
H -0.194 -1.138 -2.144
H 1.987 -0.746 -2.059